# Conformers, computed (gas phase, atoms numbered as in the SMILES, hydrogens last, machine-learned potential, ±0.004 eV)

## CC[C@H](c1nn(CCO)cc1[N+](=O)[O-])S(=O)(=O)Nc1ncsn1

| conformer | shape | ΔE (eV) |
| --- | --- | --- |
| 1 | C1-C2-C3-C4 -64°; C2-C3-C4-N5 -72°; N5-N6-C7-C8 -72°; N6-C7-C8-O9 -63°; C7-C8-O9-H34 92°; hydrogen bond O9-H···N23 1.99 Å | 0.000 |
| 2 | C1-C2-C3-C4 -173°; C2-C3-C4-N5 -33°; N5-N6-C7-C8 -88°; N6-C7-C8-O9 66°; C7-C8-O9-H34 -63°; hydrogen bond O9-H···N23 2.17 Å | 0.085 |
| 3 | C1-C2-C3-C4 -70°; C2-C3-C4-N5 -46°; N5-N6-C7-C8 -87°; N6-C7-C8-O9 52°; C7-C8-O9-H34 61°; hydrogen bond O9-H···N23 2.00 Å; hydrogen bond N18-H···O9 2.14 Å | 0.090 |
| 4 | C1-C2-C3-C4 -66°; C2-C3-C4-N5 -46°; N5-N6-C7-C8 -55°; N6-C7-C8-O9 74°; C7-C8-O9-H34 -59°; hydrogen bond O9-H···N5 2.17 Å | 0.146 |
| 5 | C1-C2-C3-C4 68°; C2-C3-C4-N5 -49°; N5-N6-C7-C8 -85°; N6-C7-C8-O9 67°; C7-C8-O9-H34 -65°; hydrogen bond O9-H···N23 2.25 Å | 0.154 |

## NCC(O)(O)Cc1ccc(N)cc1

| conformer | shape | ΔE (eV) |
| --- | --- | --- |
| 1 | H14-N1-C2-C3 73°; N1-C2-C3-O4 -67°; C2-C3-O4-H18 178°; C2-C3-O5-H19 -39°; C2-C3-C6-C7 173°; hydrogen bond O5-H···N1 2.12 Å | 0.000 |
| 2 | H14-N1-C2-C3 166°; N1-C2-C3-O4 -52°; C2-C3-O4-H18 39°; C2-C3-O5-H19 -177°; C2-C3-C6-C7 -173°; hydrogen bond O4-H···N1 2.12 Å | 0.000 |
| 3 | H14-N1-C2-C3 75°; N1-C2-C3-O4 -68°; C2-C3-O4-H18 161°; C2-C3-O5-H19 -35°; C2-C3-C6-C7 -54°; hydrogen bond O5-H···N1 2.08 Å | 0.026 |
| 4 | H14-N1-C2-C3 166°; N1-C2-C3-O4 69°; C2-C3-O4-H18 -158°; C2-C3-O5-H19 35°; C2-C3-C6-C7 -52°; hydrogen bond O5-H···N1 2.08 Å | 0.056 |
| 5 | H14-N1-C2-C3 52°; N1-C2-C3-O4 -63°; C2-C3-O4-H18 -171°; C2-C3-O5-H19 -68°; C2-C3-C6-C7 169° | 0.114 |

## c1cnc2c(N[C@H]3CO[C@H]4CN[C@H]5CCS[C@@]534)cccc2c1

| conformer | shape | ΔE (eV) |
| --- | --- | --- |
| 1 | C4-C5-N6-C7 156°; C5-N6-C7-C8 177° | 0.000 |
| 2 | C4-C5-N6-C7 -167°; C5-N6-C7-C8 67° | 0.011 |
| 3 | C4-C5-N6-C7 -166°; C5-N6-C7-C8 67° | 0.042 |

## C=C(C)[C@H]1N[C@H]1C#CC

| conformer | shape | ΔE (eV) |
| --- | --- | --- |
| 1 | C1-C2-C4-N5 23° | 0.000 |
| 2 | C1-C2-C4-N5 -118° | 0.089 |
| 3 | C1-C2-C4-N5 -147° | 0.116 |

## CC(=O)OCOC(=O)[C@H](C)O

| conformer | shape | ΔE (eV) |
| --- | --- | --- |
| 1 | C1-C2-O4-C5 178°; C2-O4-C5-O6 -81°; O4-C5-O6-C7 -80°; C5-O6-C7-O8 -4°; O6-C7-C9-C10 -63°; hydrogen bond O11-H···O8 2.07 Å | 0.000 |
| 2 | C1-C2-O4-C5 -178°; C2-O4-C5-O6 81°; O4-C5-O6-C7 81°; C5-O6-C7-O8 2°; O6-C7-C9-C10 -62°; hydrogen bond O11-H···O8 2.07 Å | 0.008 |
| 3 | C1-C2-O4-C5 178°; C2-O4-C5-O6 -80°; O4-C5-O6-C7 180°; C5-O6-C7-O8 3°; O6-C7-C9-C10 -56°; hydrogen bond O11-H···O8 2.07 Å | 0.043 |
| 4 | C1-C2-O4-C5 -176°; C2-O4-C5-O6 175°; O4-C5-O6-C7 -80°; C5-O6-C7-O8 -3°; O6-C7-C9-C10 -62°; hydrogen bond O11-H···O8 2.07 Å | 0.049 |
| 5 | C1-C2-O4-C5 179°; C2-O4-C5-O6 -178°; O4-C5-O6-C7 81°; C5-O6-C7-O8 3°; O6-C7-C9-C10 -57°; hydrogen bond O11-H···O8 2.07 Å | 0.053 |

## CS(=O)(=O)c1cc(CC[C@H]2O[C@@H]2N(N)CO)ncn1

| conformer | shape | ΔE (eV) |
| --- | --- | --- |
| 1 | C1-S2-C5-C6 136°; C6-C7-C8-C9 63°; C7-C8-C9-C10 41°; C8-C9-C10-O11 -169°; O11-C12-N13-N14 -47°; hydrogen bond O16-H···O4 2.02 Å | 0.000 |
| 2 | C1-S2-C5-C6 -143°; C6-C7-C8-C9 -23°; C7-C8-C9-C10 -66°; C8-C9-C10-O11 83°; O11-C12-N13-N14 -54° | 0.140 |
| 3 | C1-S2-C5-C6 146°; C6-C7-C8-C9 -99°; C7-C8-C9-C10 66°; C8-C9-C10-O11 173°; O11-C12-N13-N14 58°; hydrogen bond O16-H···O4 2.14 Å | 0.146 |
| 4 | C1-S2-C5-C6 138°; C6-C7-C8-C9 63°; C7-C8-C9-C10 61°; C8-C9-C10-O11 -53°; O11-C12-N13-N14 -47° | 0.193 |
| 5 | C1-S2-C5-C6 -139°; C6-C7-C8-C9 -23°; C7-C8-C9-C10 -66°; C8-C9-C10-O11 86°; O11-C12-N13-N14 -47° | 0.227 |